**Vibrations, calculated (isolated molecules, harmonic)**

O=C(Nc1ccccn1)N(/C=N/O)C1CCC1, C11H14N4O2:

Frequencies (harmonic, cm-1): 30, 35, 70, 82, 85, 104, 116, 151, 194, 241, 253, 268, 304, 338, 373, 384, 416, 435, 446, 530, 547, 601, 630, 710, 737, 743, 757, 775, 794, 796, 809, 884, 908, 921, 929, 957, 958, 975, 983, 992, 1009, 1015, 1037, 1062, 1070, 1120, 1141, 1167, 1186, 1203, 1239, 1255, 1261, 1267, 1271, 1285, 1306, 1314, 1317, 1336, 1338, 1428, 1473, 1479, 1489, 1496, 1503, 1524, 1601, 1632, 1650, 1706, 1751, 3065, 3067, 3083, 3124, 3130, 3144, 3158, 3169, 3175, 3194, 3216, 3263, 3433, 3847
Zero-point energy: 660 kJ/mol
Entropy at 298.15 K (vibrations below 60 cm^-1 counted as 60): 527.2 J/(mol K)
Rotational constants (GHz): 0.904, 0.247, 0.200

O=C(Nc1ccccn1)N(/C=N\O)C1CCC1, C11H14N4O2:

Frequencies (harmonic, cm-1): 32, 35, 60, 74, 84, 96, 129, 172, 209, 229, 261, 275, 285, 378, 396, 416, 451, 495, 525, 572, 574, 604, 630, 673, 718, 753, 757, 768, 792, 795, 841, 891, 901, 909, 915, 924, 930, 962, 976, 982, 1006, 1012, 1022, 1063, 1070, 1117, 1129, 1168, 1177, 1201, 1231, 1253, 1254, 1262, 1266, 1286, 1298, 1301, 1319, 1340, 1364, 1403, 1432, 1473, 1488, 1495, 1503, 1523, 1585, 1632, 1649, 1708, 1751, 3064, 3067, 3081, 3123, 3133, 3139, 3150, 3175, 3177, 3193, 3216, 3258, 3530, 3835
Zero-point energy: 660 kJ/mol
Entropy at 298.15 K (vibrations below 60 cm^-1 counted as 60): 523.3 J/(mol K)
Rotational constants (GHz): 1.042, 0.253, 0.212

COCCC(=O)OC(C)=O, C6H10O4:

Frequencies (harmonic, cm-1): 34, 38, 71, 91, 121, 152, 191, 229, 261, 300, 375, 424, 509, 543, 585, 631, 680, 798, 867, 918, 1002, 1034, 1048, 1076, 1088, 1167, 1180, 1188, 1206, 1241, 1276, 1293, 1372, 1407, 1426, 1466, 1477, 1482, 1490, 1501, 1513, 1530, 1825, 1854, 2999, 3006, 3046, 3060, 3071, 3073, 3144, 3146, 3157, 3175
Zero-point energy: 424 kJ/mol
Entropy at 298.15 K (vibrations below 60 cm^-1 counted as 60): 443.6 J/(mol K)
Rotational constants (GHz): 1.896, 0.874, 0.756

CC(=O)C[C@H]1COC(=O)[C@@H]1P(C)C, C9H15O3P:

Frequencies (harmonic, cm-1): 40, 41, 57, 84, 112, 128, 147, 163, 178, 197, 210, 228, 256, 286, 299, 339, 441, 468, 511, 594, 643, 675, 697, 734, 737, 791, 830, 848, 853, 890, 891, 913, 935, 972, 980, 996, 1012, 1068, 1098, 1143, 1159, 1191, 1196, 1224, 1242, 1270, 1308, 1324, 1339, 1353, 1395, 1406, 1414, 1458, 1458, 1464, 1473, 1474, 1476, 1486, 1524, 1772, 1831, 3019, 3031, 3034, 3044, 3058, 3068, 3082, 3093, 3114, 3117, 3120, 3129, 3138, 3144, 3166
Zero-point energy: 605 kJ/mol
Entropy at 298.15 K (vibrations below 60 cm^-1 counted as 60): 514.7 J/(mol K)
Rotational constants (GHz): 0.886, 0.554, 0.427

O=C(O)c1ncnc2cccnc12, C8H5N3O2:

Frequencies (harmonic, cm-1): 55, 101, 177, 227, 227, 352, 392, 418, 465, 488, 527, 554, 586, 652, 661, 755, 756, 825, 852, 856, 874, 874, 980, 991, 1015, 1034, 1053, 1111, 1174, 1221, 1247, 1307, 1316, 1365, 1410, 1436, 1489, 1499, 1516, 1602, 1615, 1652, 1840, 3186, 3202, 3208, 3222, 3361
Zero-point energy: 333 kJ/mol
Entropy at 298.15 K (vibrations below 60 cm^-1 counted as 60): 398.1 J/(mol K)
Rotational constants (GHz): 1.409, 0.777, 0.501